Geometry and vibrations (calculated, gas phase, Å, at the energy minimum)

C#CCC[C@@H](F)C(C)=O, C7H9FO:

Frequencies (harmonic, cm-1): 29, 48, 88, 162, 168, 206, 263, 299, 335, 412, 496, 512, 563, 604, 647, 658, 768, 840, 885, 963, 987, 1016, 1063, 1098, 1128, 1217, 1241, 1271, 1325, 1357, 1376, 1397, 1406, 1468, 1477, 1481, 1487, 1780, 2176, 3052, 3053, 3061, 3071, 3101, 3123, 3124, 3173, 3463
Zero-point energy: 3.900 eV
Entropy at 298.15 K (vibrations below 60 cm^-1 counted as 60): 414.4 J/(mol K)
Rotational constants (GHz): 2.999, 0.898, 0.818

18
C#CCC[C@@H](F)C(C)=O
C -2.35 -2.44 0.95
C -1.70 -1.52 1.38
C -0.90 -0.40 1.86
C 0.34 -0.17 0.99
C -0.02 0.20 -0.43
F -0.73 1.39 -0.44
C 1.22 0.33 -1.31
C 1.46 1.64 -1.99
O 1.95 -0.62 -1.42
H -2.92 -3.26 0.59
H -1.51 0.50 1.87
H -0.58 -0.59 2.88
H 0.94 0.64 1.42
H 0.96 -1.06 0.95
H -0.67 -0.57 -0.87
H 0.61 1.90 -2.62
H 1.54 2.44 -1.24
H 2.37 1.58 -2.58

OB(O)CSSC[C@@H]1CO1, C4H9BO3S2:

Frequencies (harmonic, cm-1): 41, 61, 97, 118, 135, 189, 200, 251, 254, 358, 375, 430, 458, 505, 524, 604, 709, 720, 790, 802, 832, 845, 860, 920, 951, 1033, 1076, 1096, 1102, 1125, 1161, 1173, 1185, 1239, 1264, 1286, 1377, 1410, 1429, 1442, 1468, 1529, 3029, 3048, 3105, 3116, 3120, 3155, 3220, 3635, 3852
Zero-point energy: 3.887 eV
Entropy at 298.15 K (vibrations below 60 cm^-1 counted as 60): 445.0 J/(mol K)
Rotational constants (GHz): 1.203, 0.785, 0.589

19
OB(O)CSSC[C@@H]1CO1
O -1.23 0.79 0.86
B -1.44 -0.32 1.61
O -1.73 -0.17 2.93
C -1.41 -1.81 1.07
S -0.61 -2.08 -0.54
S 1.37 -1.84 -0.15
C 1.70 -0.07 -0.36
C 1.22 0.49 -1.67
C 0.90 1.91 -1.79
O -0.14 0.93 -1.71
H -1.01 0.66 -0.07
H -1.77 0.75 3.18
H -0.99 -2.50 1.80
H -2.44 -2.13 0.90
H 2.79 -0.00 -0.31
H 1.28 0.50 0.46
H 1.52 -0.05 -2.56
H 0.98 2.40 -2.75
H 0.99 2.54 -0.91

O=C/C(Cc1nc(Br)no1)=N/O, C5H4BrN3O3:

Frequencies (harmonic, cm-1): 21, 31, 65, 137, 150, 190, 249, 277, 333, 349, 360, 400, 457, 508, 562, 642, 683, 722, 804, 874, 921, 954, 993, 1011, 1036, 1048, 1198, 1238, 1276, 1332, 1371, 1400, 1430, 1465, 1495, 1614, 1687, 1756, 3010, 3071, 3128, 3824
Zero-point energy: 2.732 eV
Entropy at 298.15 K (vibrations below 60 cm^-1 counted as 60): 449.1 J/(mol K)
Rotational constants (GHz): 1.275, 0.318, 0.304

16
O=C/C(Cc1nc(Br)no1)=N/O
O -1.59 2.22 1.63
C -2.04 1.25 1.06
C -1.32 0.57 -0.04
C 0.04 1.04 -0.46
C 1.09 0.04 -0.12
N 1.10 -0.80 0.87
C 2.31 -1.41 0.67
Br 2.94 -2.75 1.79
N 3.00 -1.00 -0.35
O 2.17 -0.01 -0.89
N -1.96 -0.42 -0.56
O -1.23 -1.01 -1.57
H -3.02 0.81 1.31
H 0.25 1.97 0.06
H 0.06 1.21 -1.53
H -1.79 -1.73 -1.86

CO/C=C\[C@@H](O)c1ccc(N)cc1, C10H13NO2:

Frequencies (harmonic, cm-1): 20, 25, 60, 82, 141, 173, 191, 197, 270, 277, 321, 347, 377, 397, 415, 436, 509, 553, 590, 644, 650, 691, 735, 760, 814, 832, 849, 865, 929, 948, 957, 977, 1033, 1070, 1076, 1101, 1142, 1153, 1184, 1193, 1200, 1224, 1267, 1293, 1302, 1313, 1353, 1372, 1380, 1442, 1472, 1490, 1504, 1515, 1556, 1635, 1656, 1673, 1724, 3020, 3036, 3088, 3153, 3156, 3166, 3168, 3183, 3192, 3205, 3564, 3665, 3827
Zero-point energy: 5.875 eV
Entropy at 298.15 K (vibrations below 60 cm^-1 counted as 60): 479.5 J/(mol K)
Rotational constants (GHz): 1.402, 0.421, 0.352

26
CO/C=C\[C@@H](O)c1ccc(N)cc1
C 0.99 -2.97 -2.91
O 0.48 -2.13 -1.89
C 0.98 -2.42 -0.66
C 0.38 -2.02 0.46
C -0.90 -1.25 0.49
O -1.66 -1.77 1.58
C -0.65 0.24 0.64
C -0.63 1.06 -0.49
C -0.35 2.41 -0.38
C -0.10 2.98 0.87
N 0.11 4.36 0.99
C -0.13 2.17 2.00
C -0.39 0.81 1.88
H 0.59 -2.59 -3.85
H 2.08 -2.94 -2.94
H 0.66 -4.00 -2.77
H 1.92 -2.96 -0.64
H 0.86 -2.23 1.41
H -1.43 -1.42 -0.45
H -2.44 -1.21 1.68
H -0.81 0.63 -1.46
H -0.35 3.04 -1.26
H 0.49 4.79 0.17
H 0.64 4.62 1.81
H 0.06 2.60 2.97
H -0.41 0.19 2.76

C/C=C/C(=O)CSC, C6H10OS:

Frequencies (harmonic, cm-1): 34, 76, 88, 145, 159, 191, 203, 220, 284, 386, 419, 577, 670, 722, 764, 839, 863, 910, 964, 984, 994, 1012, 1076, 1102, 1148, 1228, 1239, 1323, 1350, 1365, 1416, 1455, 1474, 1488, 1489, 1495, 1690, 1744, 3036, 3049, 3067, 3098, 3128, 3137, 3142, 3151, 3160, 3173
Zero-point energy: 4.013 eV
Entropy at 298.15 K (vibrations below 60 cm^-1 counted as 60): 417.3 J/(mol K)
Rotational constants (GHz): 3.081, 0.853, 0.789

18
C/C=C/C(=O)CSC
C 0.94 3.14 0.34
C 0.06 1.96 0.49
C 0.48 0.69 0.54
C -0.48 -0.43 0.70
O -1.68 -0.27 0.70
C 0.12 -1.82 0.81
S 0.69 -2.33 -0.83
C -0.90 -2.38 -1.69
H 1.99 2.85 0.28
H 0.82 3.82 1.19
H 0.68 3.71 -0.55
H -1.01 2.12 0.55
H 1.53 0.45 0.47
H 1.00 -1.82 1.44
H -0.63 -2.51 1.19
H -1.56 -3.11 -1.23
H -1.37 -1.40 -1.68
H -0.68 -2.67 -2.71

C/C=C\C(=O)CSC, C6H10OS:

Frequencies (harmonic, cm-1): 35, 54, 83, 96, 148, 171, 236, 275, 308, 396, 452, 606, 691, 710, 747, 811, 849, 906, 942, 984, 1000, 1012, 1071, 1108, 1125, 1229, 1246, 1277, 1364, 1406, 1455, 1456, 1474, 1485, 1489, 1498, 1678, 1734, 3038, 3050, 3069, 3094, 3138, 3141, 3143, 3152, 3177, 3182
Zero-point energy: 4.016 eV
Entropy at 298.15 K (vibrations below 60 cm^-1 counted as 60): 419.6 J/(mol K)
Rotational constants (GHz): 3.614, 0.878, 0.816

18
C/C=C\C(=O)CSC
C 1.77 2.30 0.55
C 1.33 1.69 -0.74
C 0.72 0.52 -0.94
C 0.35 -0.45 0.11
O 0.30 -0.20 1.30
C -0.03 -1.83 -0.38
S -1.72 -1.77 -1.03
C -2.61 -1.43 0.50
H 2.79 2.67 0.46
H 1.70 1.60 1.37
H 1.14 3.16 0.78
H 1.56 2.28 -1.63
H 0.48 0.22 -1.96
H 0.59 -2.15 -1.21
H 0.03 -2.54 0.44
H -3.66 -1.34 0.23
H -2.48 -2.24 1.21
H -2.27 -0.49 0.95